# Computed enthalpies of homolysis (gas phase, 298.15 K, ±0.02 eV)

## C#CC1CCCC(F)N1

| bond | radicals formed | enthalpy of homolysis (eV) |
| --- | --- | --- |
| C-H | C#C[C]1CCCC(F)N1 + hydrogen atom ([H]) | 3.559 |
| C-H | C#CC1CCC[C](F)N1 + hydrogen atom ([H]) | 4.248 |
| C-H | C#CC1C[CH]CC(F)N1 + hydrogen atom ([H]) | 4.322 |
| N-H | C#CC1CCCC(F)[N]1 + hydrogen atom ([H]) | 4.361 |
| C-H | C#CC1CC[CH]C(F)N1 + hydrogen atom ([H]) | 4.370 |
| C-H | C#CC1[CH]CCC(F)N1 + hydrogen atom ([H]) | 4.406 |
| C-F | C#CC1CCC[CH]N1 + fluorine atom ([F]) | 4.973 |
| C-C | [C]#C + FC1CCC[CH]N1 | 5.114 |
| C-H | [C]#CC1CCCC(F)N1 + hydrogen atom ([H]) | 5.783 |

## C#CC1CCCC(N)N1

| bond | radicals formed | enthalpy of homolysis (eV) |
| --- | --- | --- |
| C-H | C#C[C]1CCCC(N)N1 + hydrogen atom ([H]) | 3.498 |
| C-N | C#CC1CCC[CH]N1 + amino radical ([NH2]) | 3.612 |
| C-H | C#CC1CCC[C](N)N1 + hydrogen atom ([H]) | 3.955 |
| N-H | C#CC1CCCC(N)[N]1 + hydrogen atom ([H]) | 4.173 |
| C-H | C#CC1C[CH]CC(N)N1 + hydrogen atom ([H]) | 4.288 |
| C-H | C#CC1CC[CH]C(N)N1 + hydrogen atom ([H]) | 4.361 |
| C-H | C#CC1[CH]CCC(N)N1 + hydrogen atom ([H]) | 4.372 |
| N-H | C#CC1CCCC([NH])N1 + hydrogen atom ([H]) | 4.389 |
| C-C | [C]#C + NC1CCC[CH]N1 | 5.052 |
| C-H | [C]#CC1CCCC(N)N1 + hydrogen atom ([H]) | 5.776 |

## C#CC1CCCCN1

| bond | radicals formed | enthalpy of homolysis (eV) |
| --- | --- | --- |
| C-H | C#C[C]1CCCCN1 + hydrogen atom ([H]) | 3.517 |
| C-H | C#CC1CCC[CH]N1 + hydrogen atom ([H]) | 4.018 |
| N-H | C#CC1CCCC[N]1 + hydrogen atom ([H]) | 4.200 |
| C-H | C#CC1C[CH]CCN1 + hydrogen atom ([H]) | 4.316 |
| C-H | C#CC1CC[CH]CN1 + hydrogen atom ([H]) | 4.381 |
| C-H | C#CC1[CH]CCCN1 + hydrogen atom ([H]) | 4.390 |
| C-C | [C]#C + [CH]1CCCCN1 | 5.077 |
| C-H | [C]#CC1CCCCN1 + hydrogen atom ([H]) | 5.720 |

## C1CCC(C2CC2)NC1

| bond | radicals formed | enthalpy of homolysis (eV) |
| --- | --- | --- |
| C-H | C1CC[C](C2CC2)NC1 + hydrogen atom ([H]) | 3.936 |
| C-H | [CH]1CCCC(C2CC2)N1 + hydrogen atom ([H]) | 3.983 |
| C-C | [CH]1CCCCN1 + [CH]1CC1 | 4.032 |
| N-H | C1CCC(C2CC2)[N]C1 + hydrogen atom ([H]) | 4.141 |
| C-H | [CH]1CCNC(C2CC2)C1 + hydrogen atom ([H]) | 4.292 |
| C-H | [CH]1CCC(C2CC2)NC1 + hydrogen atom ([H]) | 4.357 |
| C-H | [CH]1CCCNC1C1CC1 + hydrogen atom ([H]) | 4.366 |
| C-H | C1CCC([C]2CC2)NC1 + hydrogen atom ([H]) | 4.667 |
| C-H | [CH]1CC1C1CCCCN1 + hydrogen atom ([H]) | 4.723 |

## piperidine (C1CCNCC1)

| bond | radicals formed | enthalpy of homolysis (eV) |
| --- | --- | --- |
| C-H | [CH]1CCCCN1 + hydrogen atom ([H]) | 3.983 |
| N-H | C1CC[N]CC1 + hydrogen atom ([H]) | 4.122 |
| C-H | [CH]1CCNCC1 + hydrogen atom ([H]) | 4.296 |
| C-H | [CH]1CCCNC1 + hydrogen atom ([H]) | 4.344 |

## C=CC1CCCC(F)N1

| bond | radicals formed | enthalpy of homolysis (eV) |
| --- | --- | --- |
| C-H | C=C[C]1CCCC(F)N1 + hydrogen atom ([H]) | 3.438 |
| C-C | vinyl radical ([CH]=C) + FC1CCC[CH]N1 | 4.148 |
| C-H | C=CC1CCC[C](F)N1 + hydrogen atom ([H]) | 4.232 |
| C-H | C=CC1C[CH]CC(F)N1 + hydrogen atom ([H]) | 4.321 |
| N-H | C=CC1CCCC(F)[N]1 + hydrogen atom ([H]) | 4.332 |
| C-H | C=CC1CC[CH]C(F)N1 + hydrogen atom ([H]) | 4.366 |
| C-H | C=CC1[CH]CCC(F)N1 + hydrogen atom ([H]) | 4.371 |
| C-H | C=[C]C1CCCC(F)N1 + hydrogen atom ([H]) | 4.751 |
| C-H | [CH]=CC1CCCC(F)N1 + hydrogen atom ([H]) | 4.841 |
| C-F | C=CC1CCC[CH]N1 + fluorine atom ([F]) | 4.977 |